# Calculated enthalpies of isomers of C4H8O3S (gas phase, 298.15 K, from a machine-learned potential, ±0.18 kcal/mol)

isomer: enthalpy above the lowest of these (kcal/mol)
CS(=O)(=O)C/C=C\O: 0.0
CS(=O)(=O)C/C=C/O: 3.7